Effects of one substituent, computed (gas phase, 298.15 K, ±0.02 eV)

**Bond dissociation enthalpy**

substituent    molecule              product                        bond dissociation enthalpy (eV)
fluoromethyl   CC(=O)NCC(N)CF        CC(=O)N[CH]C(N)CF + [H]        3.994
H              CC(=O)NCCN            CC(=O)N[CH]CN + [H]            4.002
propargyl      C#CCC(N)CNC(C)=O      C#CCC(N)[CH]NC(C)=O + [H]      4.006
phenyl         CC(=O)NCC(N)c1ccccc1  CC(=O)N[CH]C(N)c1ccccc1 + [H]  4.009
2-furyl        CC(=O)NCC(N)c1ccco1   CC(=O)N[CH]C(N)c1ccco1 + [H]   4.040
carboxymethyl  CC(=O)NCC(N)CC(=O)O   CC(=O)N[CH]C(N)CC(=O)O + [H]   4.164

substituent      molecule                    product                              bond dissociation enthalpy (eV)
cyclopropyl      BrCNc1cccc(C2CC2)c1         Br[CH]Nc1cccc(C2CC2)c1 + [H]         4.164
methoxy          COc1cccc(NCBr)c1            COc1cccc(N[CH]Br)c1 + [H]            4.167
methyl           Cc1cccc(NCBr)c1             Cc1cccc(N[CH]Br)c1 + [H]             4.169
acetamido        CC(=O)Nc1cccc(NCBr)c1       CC(=O)Nc1cccc(N[CH]Br)c1 + [H]       4.170
carboxy          O=C(O)c1cccc(NCBr)c1        O=C(O)c1cccc(N[CH]Br)c1 + [H]        4.175
trifluoromethyl  FC(F)(F)c1cccc(NCBr)c1      FC(F)(F)c1cccc(N[CH]Br)c1 + [H]      4.177
ethyl            CCc1cccc(NCBr)c1            CCc1cccc(N[CH]Br)c1 + [H]            4.178
benzyl           BrCNc1cccc(Cc2ccccc2)c1     Br[CH]Nc1cccc(Cc2ccccc2)c1 + [H]     4.178
hydroxymethyl    OCc1cccc(NCBr)c1            OCc1cccc(N[CH]Br)c1 + [H]            4.179
nitro            O=[N+]([O-])c1cccc(NCBr)c1  O=[N+]([O-])c1cccc(N[CH]Br)c1 + [H]  4.181
carbamoyl        NC(=O)c1cccc(NCBr)c1        NC(=O)c1cccc(N[CH]Br)c1 + [H]        4.181
tert-butyl       CC(C)(C)c1cccc(NCBr)c1      CC(C)(C)c1cccc(N[CH]Br)c1 + [H]      4.186

**Deprotonation enthalpy**

substituent      molecule                       product                           deprotonation enthalpy (eV)
formyl           CCNS(=O)(=O)c1cccc(C=O)c1      CC[N-]S(=O)(=O)c1cccc(C=O)c1      14.624
carbamoyl        CCNS(=O)(=O)c1cccc(C(N)=O)c1   CC[N-]S(=O)(=O)c1cccc(C(N)=O)c1   14.682
carboxy          CCNS(=O)(=O)c1cccc(C(=O)O)c1   CC[N-]S(=O)(=O)c1cccc(C(=O)O)c1   14.710
chloro           CCNS(=O)(=O)c1cccc(Cl)c1       CC[N-]S(=O)(=O)c1cccc(Cl)c1       14.725
methoxycarbonyl  CCNS(=O)(=O)c1cccc(C(=O)OC)c1  CC[N-]S(=O)(=O)c1cccc(C(=O)OC)c1  14.753
ethynyl          C#Cc1cccc(S(=O)(=O)NCC)c1      C#Cc1cccc(S(=O)(=O)[N-]CC)c1      14.784
acetamido        CCNS(=O)(=O)c1cccc(NC(C)=O)c1  CC[N-]S(=O)(=O)c1cccc(NC(C)=O)c1  14.786
hydroxy          CCNS(=O)(=O)c1cccc(O)c1        CC[N-]S(=O)(=O)c1cccc(O)c1        14.843
isopropyl        CCNS(=O)(=O)c1cccc(C(C)C)c1    CC[N-]S(=O)(=O)c1cccc(C(C)C)c1    14.918
ethyl            CCNS(=O)(=O)c1cccc(CC)c1       CC[N-]S(=O)(=O)c1cccc(CC)c1       14.924
amino            CCNS(=O)(=O)c1cccc(N)c1        CC[N-]S(=O)(=O)c1cccc(N)c1        14.974
dimethylamino    CCNS(=O)(=O)c1cccc(N(C)C)c1    CC[N-]S(=O)(=O)c1cccc(N(C)C)c1    14.982